Electron affinities of radicals (computed, gas phase, 298.15 K, ±2 kJ/mol)

radical: anion; electron affinity (kJ/mol)
- [C]#Cc1ncc(C=C)c(N(C)S(=O)(=O)c2ccccc2C(F)F)n1: [C-]#Cc1ncc(C=C)c(N(C)S(=O)(=O)c2ccccc2C(F)F)n1; 384.7
- [NH]c1ccc(CSCC=O)cc1: [NH-]c1ccc(CSCC=O)cc1; 189.5
- Nc1ccc(CS[CH]C=O)cc1: Nc1ccc(CS[CH-]C=O)cc1; 195.4
- O=C[N]c1cnns1: O=C[N-]c1cnns1; 343.2
- CSCC(C)C[O]: CSCC(C)C[O-]; 201.1